**Computed conformers (isolated molecules, atoms numbered as in the SMILES, hydrogens last, from a machine-learned potential, ±0.1 kcal/mol)**

COC(=O)c1ccc(NN)cc1C(=O)N(C1CCCC1)C(F)(F)F

conformer,shape,ΔE (kcal/mol)
1,C1-O2-C3-O4 0°; O2-C3-C5-C6 11°; C7-C8-N9-N10 -22°; C8-N9-N10-H31 82°; C11-C12-C13-O14 -87°,0.00
2,C1-O2-C3-O4 0°; O2-C3-C5-C6 -8°; C7-C8-N9-N10 22°; C8-N9-N10-H31 -82°; C11-C12-C13-O14 90°,1.07
3,C1-O2-C3-O4 0°; O2-C3-C5-C6 -6°; C7-C8-N9-N10 22°; C8-N9-N10-H31 36°; C11-C12-C13-O14 87°,1.13
4,C1-O2-C3-O4 0°; O2-C3-C5-C6 11°; C7-C8-N9-N10 163°; C8-N9-N10-H31 -94°; C11-C12-C13-O14 -93°,1.75
5,C1-O2-C3-O4 -3°; O2-C3-C5-C6 166°; C7-C8-N9-N10 -21°; C8-N9-N10-H31 -95°; C11-C12-C13-O14 96°,2.18

COC(=O)c1ccc(NN)cc1S(=O)(=O)[C@@H]1CCCN1C

conformer,shape,ΔE (kcal/mol)
1,C1-O2-C3-O4 3°; O2-C3-C5-C6 -56°; C7-C8-N9-N10 -162°; C8-N9-N10-H28 -145°; C11-C12-S13-O14 143°,0.00
2,C1-O2-C3-O4 1°; O2-C3-C5-C6 46°; C7-C8-N9-N10 160°; C8-N9-N10-H28 83°; C11-C12-S13-O14 3°,1.99
3,C1-O2-C3-O4 9°; O2-C3-C5-C6 -88°; C7-C8-N9-N10 -162°; C8-N9-N10-H28 -82°; C11-C12-S13-O14 34°,2.45
4,C1-O2-C3-O4 -8°; O2-C3-C5-C6 108°; C7-C8-N9-N10 159°; C8-N9-N10-H28 83°; C11-C12-S13-O14 31°,2.79
5,C1-O2-C3-O4 -9°; O2-C3-C5-C6 108°; C7-C8-N9-N10 159°; C8-N9-N10-H28 83°; C11-C12-S13-O14 169°,3.26

COC(=O)c1ccc(OC(F)(F)F)c(S(=O)(=O)c2ccccc2)c1

conformer,shape,ΔE (kcal/mol)
1,C1-O2-C3-O4 -1°; O2-C3-C5-C6 178°; C7-C8-O9-C10 63°; C8-O9-C10-F11 45°; C8-C14-S15-O16 179°,0.00
2,C1-O2-C3-O4 0°; O2-C3-C5-C6 179°; C7-C8-O9-C10 -9°; C8-O9-C10-F11 -56°; C8-C14-S15-O16 -178°,0.03
3,C1-O2-C3-O4 1°; O2-C3-C5-C6 -2°; C7-C8-O9-C10 63°; C8-O9-C10-F11 44°; C8-C14-S15-O16 48°,0.50
4,C1-O2-C3-O4 0°; O2-C3-C5-C6 0°; C7-C8-O9-C10 -48°; C8-O9-C10-F11 74°; C8-C14-S15-O16 -176°,0.67